Conformers, computed (isolated molecules, atoms numbered as in the SMILES, hydrogens last, machine-learned potential, ±0.4 kJ/mol):

**C#CCOC(=S)CO**

conformer: shape | energy above the lowest (kJ/mol)
1: C2-C3-O4-C5 -180°; C3-O4-C5-S6 0°; O4-C5-C7-O8 180°; C5-C7-O8-H14 0° | 0.0
2: C2-C3-O4-C5 79°; C3-O4-C5-S6 3°; O4-C5-C7-O8 -174°; C5-C7-O8-H14 -9° | 1.2
3: C2-C3-O4-C5 -178°; C3-O4-C5-S6 -1°; O4-C5-C7-O8 -32°; C5-C7-O8-H14 48° | 9.6
4: C2-C3-O4-C5 81°; C3-O4-C5-S6 1°; O4-C5-C7-O8 -31°; C5-C7-O8-H14 49° | 11.9

**Nc1cc(C#CNN[C@H]2C[C@H](CCO)N2)cc2ccnnc12**

1: H23-N1-C2-C3 -26°; C6-N7-N8-C9 -42°; N7-N8-C9-C10 89°; C10-C11-C12-C13 -60°; C11-C12-C13-O14 -69°; hydrogen bond O14-H···N15 2.00 Å | 0.0
2: H23-N1-C2-C3 167°; C6-N7-N8-C9 155°; N7-N8-C9-C10 -171°; C10-C11-C12-C13 -56°; C11-C12-C13-O14 -67°; hydrogen bond O14-H···N15 1.97 Å | 0.1
3: H23-N1-C2-C3 167°; C6-N7-N8-C9 -83°; N7-N8-C9-C10 -160°; C10-C11-C12-C13 -171°; C11-C12-C13-O14 -65° | 0.3
4: H23-N1-C2-C3 26°; C6-N7-N8-C9 -159°; N7-N8-C9-C10 -165°; C10-C11-C12-C13 77°; C11-C12-C13-O14 -176° | 5.4
5: H23-N1-C2-C3 -25°; C6-N7-N8-C9 -79°; N7-N8-C9-C10 -172°; C10-C11-C12-C13 -170°; C11-C12-C13-O14 180° | 9.0

**Nc1cc(C#CNN[C@H]2C[C@@H](CCO)N2)cc2ccnnc12**

1: H23-N1-C2-C3 -167°; C6-N7-N8-C9 87°; N7-N8-C9-C10 -173°; C10-C11-C12-C13 57°; C11-C12-C13-O14 66°; hydrogen bond O14-H···N15 1.91 Å | 0.0
2: H23-N1-C2-C3 26°; C6-N7-N8-C9 -93°; N7-N8-C9-C10 54°; C10-C11-C12-C13 40°; C11-C12-C13-O14 58°; hydrogen bond O14-H···N15 1.97 Å | 12.9
3: H23-N1-C2-C3 -167°; C6-N7-N8-C9 -82°; N7-N8-C9-C10 73°; C10-C11-C12-C13 175°; C11-C12-C13-O14 -52° | 21.4
4: H23-N1-C2-C3 -166°; C6-N7-N8-C9 -84°; N7-N8-C9-C10 -159°; C10-C11-C12-C13 -172°; C11-C12-C13-O14 -55° | 24.9
5: H23-N1-C2-C3 -27°; C6-N7-N8-C9 164°; N7-N8-C9-C10 -59°; C10-C11-C12-C13 -80°; C11-C12-C13-O14 60° | 25.0

**OCc1cccc(Cl)n1**

1: H10-O1-C2-C3 -1°; O1-C2-C3-C4 -180°; hydrogen bond O1-H···N9 1.99 Å | 0.0
2: H10-O1-C2-C3 -180°; O1-C2-C3-C4 -3° | 5.6

**COC(=O)C/N=C(/CC(F)F)OC**

1: C1-O2-C3-O4 0°; O2-C3-C5-N6 172°; C3-C5-N6-C7 70°; N6-C7-C8-C9 -10°; C7-C8-C9-F10 -75° | 0.0
2: C1-O2-C3-O4 0°; O2-C3-C5-N6 -177°; C3-C5-N6-C7 -74°; N6-C7-C8-C9 -81°; C7-C8-C9-F10 173° | 1.6
3: C1-O2-C3-O4 0°; O2-C3-C5-N6 174°; C3-C5-N6-C7 72°; N6-C7-C8-C9 -84°; C7-C8-C9-F10 179° | 1.6
4: C1-O2-C3-O4 -2°; O2-C3-C5-N6 -19°; C3-C5-N6-C7 -66°; N6-C7-C8-C9 -79°; C7-C8-C9-F10 177° | 4.7
5: C1-O2-C3-O4 0°; O2-C3-C5-N6 -172°; C3-C5-N6-C7 -172°; N6-C7-C8-C9 -77°; C7-C8-C9-F10 -64° | 8.6

**NN[C@H]1N(C(=O)C/C=C/C=O)[C@H]2N[C@H]2C[C@]1(N)OCCS**

1: H22-N1-N2-C3 -102°; N1-N2-C3-N4 -47°; C3-N4-C5-O6 0°; N4-C5-C7-C8 -73°; C5-C7-C8-C9 -17°; hydrogen bond N1-H···N13 2.15 Å | 0.0
2: H22-N1-N2-C3 152°; N1-N2-C3-N4 63°; C3-N4-C5-O6 -3°; N4-C5-C7-C8 -107°; C5-C7-C8-C9 -11°; hydrogen bond N2-H···O6 2.05 Å | 5.1
3: H22-N1-N2-C3 -38°; N1-N2-C3-N4 -4°; C3-N4-C5-O6 -3°; N4-C5-C7-C8 84°; C5-C7-C8-C9 -128°; hydrogen bond N1-H···N13 2.30 Å | 6.1
4: H22-N1-N2-C3 -105°; N1-N2-C3-N4 172°; C3-N4-C5-O6 172°; N4-C5-C7-C8 -81°; C5-C7-C8-C9 -110°; hydrogen bond N1-H···O18 2.28 Å; hydrogen bond N17-H···N13 2.13 Å | 10.3
5: H22-N1-N2-C3 -164°; N1-N2-C3-N4 -51°; C3-N4-C5-O6 -2°; N4-C5-C7-C8 -162°; C5-C7-C8-C9 -134°; hydrogen bond N2-H···O6 2.04 Å; hydrogen bond N13-H···N17 2.07 Å | 17.6